Calculated enthalpies of isomers (gas phase, 298.15 K, machine-learned potential, ±1.2 kJ/mol)

C4H4O3

| isomer | ΔH relative to the lowest isomer listed (kJ/mol) |
| --- | --- |
| O=C/C=C/C(=O)O | 0 |
| O=C/C=C\C(=O)O | 10 |

C7H11N4O7PS

| isomer | ΔH relative to the lowest isomer listed (kJ/mol) |
| --- | --- |
| COC(=O)N(O)[C@@](O)(Oc1ncsn1)[P@@](C)C[N+](=O)[O-] | 0 |
| COC(=O)N(O)[C@@](O)(Oc1ncsn1)[P@](C)C[N+](=O)[O-] | 7 |

C12H15NO5S

| isomer | ΔH relative to the lowest isomer listed (kJ/mol) |
| --- | --- |
| O=S(=O)(c1ccccc1)[C@@H]1OC[C@@H]2OCNC[C@@H]2O1 | 0 |
| O=S(=O)(c1ccccc1)[C@@H]1OC[C@H]2OCNC[C@@H]2O1 | 8 |
| O=S(=O)(c1ccccc1)[C@@H]1OC[C@H]2OCNC[C@H]2O1 | 12 |
| O=S(=O)(c1ccccc1)[C@@H]1OC[C@@H]2OCNC[C@H]2O1 | 19 |

C13H23N4O2PS

| isomer | ΔH relative to the lowest isomer listed (kJ/mol) |
| --- | --- |
| CP(C)[C@@]12CCCC[C@@H]1C[C@@H](S(=O)(=O)c1nnn[nH]1)CC2 | 0 |
| CP(C)[C@@]12CCCC[C@H]1C[C@@H](S(=O)(=O)c1nnn[nH]1)CC2 | 8 |
| CP(C)[C@@]12CCCC[C@H]1C[C@H](S(=O)(=O)c1nnn[nH]1)CC2 | 15 |
| CP(C)[C@@]12CCCC[C@@H]1C[C@H](S(=O)(=O)c1nnn[nH]1)CC2 | 16 |